Tautomeric equilibria (computed, gas phase, 298.15 K, ±0.4 to 0.8 kcal/mol)

tautomer A                           tautomer B                           ΔH (A to B) (kcal/mol)  ΔG (A to B) (kcal/mol)
CON1CC(=C(C)O)CC1=O                  CON1CC(C(C)=O)CC1=O                  -9.2                    -9.5
CON1CC(C(C)=O)C=C1O                  CON1CC(C(C)=O)CC1=O                  -19.1                   -19.5
C=C(O)C1CC(=O)N(OC)C1                CON1CC(C(C)=O)CC1=O                  -10.5                   -11.3
CON1CC(=C(C)O)C=C1O                  CON1CC(C(C)=O)CC1=O                  -26.2                   -26.5
O=S(=O)(N=c1ccs[nH]1)C1CCC2NCCC2C1   O=S(=O)(Nc1ccsn1)C1CCC2NCCC2C1       -9.1                    -8.8
N=C1CC(O)OC1O                        NC1CC(O)OC1=O                        -18.8                   -18.2
NC1=C(O)OC(O)C1                      NC1CC(O)OC1=O                        -25.4                   -24.0
NC1=CC(O)OC1O                        NC1CC(O)OC1=O                        -19.0                   -18.0
C=C(O)NCNC(=O)NCSC                   CSCNC(=O)NCNC(C)=O                   -25.8                   -26.5
C=C(O)NCN=C(O)NCSC                   CSCNC(=O)NCNC(C)=O                   -41.5                   -43.3
CSCNC(=O)NCN=C(C)O                   CSCNC(=O)NCNC(C)=O                   -17.1                   -16.5
CSCNC(O)=NCN=C(C)O                   CSCNC(=O)NCNC(C)=O                   -28.8                   -30.4
C#CC(Nc1ccc([N+](=O)[O-])cc1)=C(O)O  C#CC(Nc1ccc([N+](=O)[O-])cc1)C(=O)O  -14.0                   -14.2
C#CC(=Nc1ccc([N+](=O)[O-])cc1)C(O)O  C#CC(Nc1ccc([N+](=O)[O-])cc1)C(=O)O  -18.7                   -18.1
S=C1CC=C(c2cccs2)S1                  Sc1ccc(-c2cccs2)s1                   -9.0                    -9.3